# Geometry, computed (gas phase, Å, at the energy minimum)

43
C15H23BrN4
H -0.9705 3.3107 -0.3871
C 0.8276 1.0115 -4.6682
H -0.9830 1.0536 -0.8872
H -1.0772 -2.8415 2.8928
H 2.0251 0.8255 -0.3954
C -1.5378 0.4778 1.8631
H -1.6528 -2.3577 1.3145
C 0.7764 -3.2617 -0.1333
C -0.2139 -0.9127 -0.6093
H 0.5631 0.4541 1.6439
H 1.7861 -1.3581 0.0807
H 0.9398 2.7616 1.1478
H -0.9250 4.4078 0.9866
C 0.7744 -1.7531 0.1682
H 1.1251 -1.6818 2.3914
H -1.2263 -1.2607 -0.4098
C 1.3331 0.8570 -2.3864
H -0.6308 -0.4819 3.4992
C -0.9637 -2.0797 2.1157
N 0.9316 -3.5292 1.3146
C -1.0760 3.3693 0.6966
H 1.5852 -3.6436 -0.7533
H -1.8725 1.2830 2.5128
H -0.0482 -1.0992 -1.6739
H -2.3194 -0.8963 3.2787
Br -3.1313 0.2724 0.7149
H -0.1575 2.6163 2.4857
H -0.1784 2.1916 -3.1701
C -1.3789 -0.7539 2.7452
C 1.1549 1.1924 -0.9402
C 0.5705 1.4426 -3.3863
H 0.2964 1.3950 -5.5278
C -0.0768 2.4646 1.4068
H -2.1037 3.0985 0.9367
N 2.4573 -0.4296 -3.9459
N 2.2592 -0.0633 -2.6883
N 1.7576 0.0870 -4.9371
H 0.3304 -4.2583 1.6780
H -0.1818 -3.5914 -0.5468
C -0.2623 0.9625 1.1326
H 1.1339 2.2780 -0.8466
C -0.1422 0.5969 -0.3570
C 0.4823 -2.1560 1.6436
SMILES: CC[C@@H]1[C@@H](Cc2ccnnn2)C[C@@H]2CN[C@@H]2CC[C@@H]1Br

43
C15H23BrN4
C -0.7221 -0.4389 -2.8269
H 2.6361 1.6960 1.7917
Br 0.0394 -1.2438 3.8163
H -1.7115 -1.5119 -1.3153
N -0.6772 0.8994 -4.7143
H 0.5748 1.2167 -1.5335
H 1.7785 3.2710 0.0762
C -0.4394 -0.9449 1.0114
H 1.3958 3.6965 2.3942
H -1.1340 -2.8097 0.1387
C 1.8211 1.1582 2.2846
C 0.5017 1.8393 1.9338
H 0.8657 -1.8620 -5.4137
N 0.5969 3.3210 1.8983
H 2.6876 -0.7715 2.6421
H -1.8480 0.2409 -1.1806
H 1.0630 -2.2419 1.8173
C -1.3467 -2.1955 1.0181
C 0.1283 1.8749 0.4307
H -3.0369 -1.3536 2.0472
H 2.4150 -0.4557 0.9559
H -3.1756 -1.2389 0.2983
H 0.7431 -1.3108 -0.7508
C 0.7364 -1.2125 1.9667
H 0.2468 -2.3659 -3.0113
C 0.6970 0.8408 -0.5151
C 0.3193 -1.1625 -4.7970
N -1.0340 0.7036 -3.4534
H -3.4314 -2.7865 1.1003
H -0.9553 1.9454 0.3252
C -2.8334 -1.8759 1.1124
H 0.1988 4.0705 -0.1021
C 1.9726 -0.3326 1.9453
C -0.0179 -1.4338 -3.4903
C 0.7403 3.2866 0.4236
C -1.1615 -0.5767 -1.4024
C 0.0254 -0.5501 -0.4171
H -0.2798 1.4875 2.6075
H 1.9688 1.2913 3.3582
H -1.0883 -2.8120 1.8788
N -0.0087 -0.0102 -5.3946
H -1.0232 -0.1134 1.4081
H 1.7724 0.7719 -0.3624
SMILES: CC[C@@H]1[C@@H](Cc2ccnnn2)C[C@@H]2CN[C@@H]2CC[C@H]1Br

43
C15H23BrN4
N -1.3921 1.5289 -4.6933
H 0.2235 -4.6382 0.8664
H 1.6485 0.3199 1.0998
H -0.7963 1.6910 -1.2394
N -1.3233 2.4831 2.6463
C 0.2676 -1.1804 0.3923
H -0.7174 -3.4282 1.7337
H -0.6720 -1.0818 0.9463
C 0.1810 -0.1831 -0.7892
H -1.5989 0.3981 2.1909
H 1.0859 1.4388 3.1776
C 0.3095 0.6699 3.1816
Br 3.0835 -1.6130 1.1099
H 1.2744 -2.8620 -0.5254
H -1.2958 -1.1760 -2.0423
C -1.4921 2.8372 1.2204
H 1.1866 0.2205 -0.9581
C 0.3464 -2.6592 0.0108
H 1.7995 -0.8404 3.4791
C 0.8987 1.5626 -4.7686
C -0.2708 -0.8126 -2.1170
H -0.4722 -2.8728 -0.6774
H -2.4848 2.6045 0.8215
C -0.4844 1.7319 0.8560
H -2.1765 2.4687 3.1892
H 0.2380 -1.4989 3.0246
C 0.2195 -3.6019 1.2015
C 1.3587 -0.6907 1.3693
C -0.2072 0.1727 -3.2414
C 0.9365 -0.6833 2.8343
H 1.7661 1.9922 -5.2491
H 1.0391 -3.4796 1.9065
N -1.3722 0.6301 -3.7200
H 0.5259 2.1468 0.8533
H 1.9488 0.2668 -3.4025
N -0.2816 2.0060 -5.2196
H -1.2347 3.8655 0.9733
C 0.9957 0.6265 -3.7641
H -0.0841 0.6333 4.2004
H -1.7815 0.5491 -0.3612
C -0.7694 0.9647 -0.4221
H 0.3752 -1.6562 -2.3612
C -0.8014 1.1498 2.2668
SMILES: CC[C@@H]1[C@@H](Cc2ccnnn2)C[C@H]2CN[C@@H]2CC[C@H]1Br

43
C15H23BrN4
H -0.2931 2.7636 2.7840
H 2.0928 -2.6839 2.4578
C 0.4023 -2.1943 0.2727
H -2.4084 -1.8528 -2.7223
C 0.5589 -3.1526 3.9034
C 0.0817 -2.5998 1.6778
H -0.0875 -1.5839 -2.0507
H 0.4379 -0.1157 1.8374
C -0.1523 -0.5836 -1.6109
C -0.1791 -0.8106 -0.0775
H 1.2114 -3.3310 4.7464
H -0.9064 2.8647 -0.8940
H -0.0385 -2.9381 -0.3938
H -3.5562 -0.5576 -2.3910
H 1.4926 0.4136 0.5554
N 0.0364 3.6875 0.8487
N -1.6132 -3.0929 3.1741
C -2.6213 -1.0099 -2.0640
C -0.2863 1.5903 0.8541
H -1.3666 0.3432 -3.1435
C 0.2576 2.6265 1.8548
H -1.2347 -0.8680 0.2008
H 2.0398 2.1818 -0.4699
C -1.4843 0.0034 -2.1111
H 1.8490 1.9561 -3.0174
H 1.4699 3.5503 -1.3977
C -0.0573 2.6771 -0.2317
H 0.8051 4.3374 0.7414
H 0.1142 2.0180 -2.8345
H -1.7419 0.8851 -1.5210
C 0.4423 0.2660 0.8107
Br 2.7741 -0.4885 -1.7129
N -0.7459 -3.2929 4.1523
N -1.2220 -2.7532 1.9599
C 1.0378 -2.8009 2.6585
C 1.2011 2.5416 -1.0704
H 0.9903 -0.1434 -3.3192
H -2.7783 -1.4041 -1.0605
C 1.0362 1.7057 -2.3345
H 1.3118 2.4427 2.0860
C 1.0027 0.1802 -2.2799
H 1.4812 -2.2070 0.1210
H -1.3538 1.4296 1.0110
SMILES: CC[C@@H]1[C@@H](Cc2ccnnn2)C[C@H]2CN[C@H]2CC[C@H]1Br

14
C4H5FO2S2
H 0.9000 0.5269 1.8107
C 1.5106 0.3467 -0.7145
O 1.6372 0.6583 -2.0158
H -0.8199 0.9890 1.7128
S -1.1566 -0.1443 -1.1614
H -1.9506 -2.2047 -0.2544
C -1.7397 -1.2218 0.1606
C 0.1367 0.7169 -0.1974
O 2.3958 -0.1295 -0.0575
C -0.0336 0.3805 1.2728
H 2.5269 0.3928 -2.2802
S -0.4768 -1.3634 1.4087
H -0.0049 1.7849 -0.3666
F -2.9252 -0.7323 0.6823
SMILES: O=C(O)[C@@H]1CS[C@@H](F)S1

42
C14H24N2O2
C -1.3888 -1.5497 -0.0461
H -0.7808 -2.2163 -1.9752
H 2.2691 -0.7454 0.1711
H -0.2073 -3.2285 -0.6550
C -3.8016 -1.6415 -0.6900
N 1.2718 1.7503 2.2431
H 2.3010 3.5384 0.5772
H -2.7952 0.0432 0.2352
N 2.0361 1.4938 -1.1817
H 0.7280 4.0419 -0.0635
C 3.4435 1.5391 -0.7891
C -2.2789 -3.5701 -1.2103
C 1.0982 1.8810 -0.1468
H 2.5963 -0.4964 1.8937
H -2.0435 -4.3548 -1.9298
H 0.1022 1.8083 -0.5872
C 0.6797 3.0417 1.8885
H 0.9718 3.8049 2.6075
C -3.4945 -2.7705 -1.6681
O -0.2184 -0.7059 0.0190
H 3.7250 1.6423 1.3612
O -0.8155 -0.0131 2.0743
H 3.8499 2.5574 -0.7635
C -0.0624 0.0220 1.1292
C 1.2474 3.2683 0.5001
H -4.0887 -2.0688 0.2752
C 2.4341 0.0083 0.9398
H -2.5120 -4.0676 -0.2643
C 1.1866 0.8934 1.0633
H -4.6505 -1.0526 -1.0382
H 0.7685 1.3162 3.0067
C -2.5876 -0.7363 -0.4976
H 4.0017 0.9907 -1.5480
H -1.5717 -1.9520 0.9518
C -1.0658 -2.6636 -1.0194
H -2.3325 -0.2514 -1.4444
C 3.6290 0.8812 0.5875
H -3.2931 -2.3457 -2.6560
H 1.8792 2.0327 -2.0210
H -4.3601 -3.4256 -1.7737
H 4.5469 0.2950 0.5958
H -0.4172 3.0060 1.8487
SMILES: O=C(OC1CCCCC1)[C@@]12CCCN[C@@H]1CCN2